Reaction thermochemistry (computed, isolated molecules, 298.15 K, ±0.03 eV)

reaction: type; reaction enthalpy (eV)
C=COCC=CC(N)=O + C = C=CCOC=C + CC(N)=O: exchange of groups with methane; 0.265
C=COCC=CC(N)=O + O = CC(O)OCC=CC(N)=O: addition of water to the C=C bond; -0.721
C=COCC=CC1CC1 + C=CC=C = C=COCC1CC=CCC1C1CC1: Diels-Alder reaction with 1,3-butadiene; -1.789
C=COCC=CC1CC1 + C = C=COC + CC=CC1CC1: exchange of groups with methane; 0.181
C=COCC=CC1CO1 + BrBr = BrCC(Br)OCC=CC1CO1: addition of bromine to the C=C bond; -1.254
C=COCC=CC1CO1 + O = C=COCC=CC(O)CO: opening of the epoxide with water; -0.978
C=COCC=CCC#N + [H][H] = C=COCCCCC#N: hydrogenation of the C=C bond; -1.322
C=COCC=CCC#N + ClCl = C=COC(Cl)C=CCC#N + Cl: chlorination of a saturated carbon; -1.294
C=COCC=CCCO + ClCl = C=COCC=CCC(O)Cl + Cl: chlorination of a saturated carbon; -1.491
C=COCC=CCCO + Cl = OCCC=CCOCCCl: addition of hydrogen chloride to the C=C bond; -0.385
C=COCC=CCF + ClCl = C=COCC=CC(F)Cl + Cl: chlorination of a saturated carbon; -1.323
C=COCC=CCF + Br = C=COCC(Br)CCF: addition of hydrogen bromide to the C=C bond; -0.824
C=COCC=CCN + ClCl = C=COC(Cl)C=CCN + Cl: chlorination of a saturated carbon; -1.357
C=COCC=CCN + [H][H] = CCOCC=CCN: hydrogenation of the C=C bond; -1.149
C=COCC=CCOC + [H][H] = C=COCCCCOC: hydrogenation of the C=C bond; -1.341
C=COCC=CCOC + C = C=CCOC + C=COCC: exchange of groups with methane; 0.143
C=COCC=CCl + Cl = ClC=CCOCCCl: addition of hydrogen chloride to the C=C bond; -0.430
C=COCC=CCl + C = C=COC + CC=CCl: exchange of groups with methane; 0.134
C=COCC=CF + Cl = FC=CCOCCCl: addition of hydrogen chloride to the C=C bond; -0.434
C=COCC=CF + O = CC(O)OCC=CF: addition of water to the C=C bond; -0.709
C=COCC=CN + [H][H] = CCOCC=CN: hydrogenation of the C=C bond; -1.190
C=COCC=COC + BrBr = COC=CCOC(Br)CBr: addition of bromine to the C=C bond; -1.223
C=COCC=COC + [H][H] = CCOCC=COC: hydrogenation of the C=C bond; -1.157